## Computed tautomers (gas phase, 298.15 K, ±0.02 eV)

tautomer A,tautomer B,ΔH (A to B) (eV),ΔG (A to B) (eV)
CC(C)(C)C([Si](C)(C)c1nnc[nH]1)S(N)(=O)=O,CC(C)(C)C([Si](C)(C)c1ncn[nH]1)S(N)(=O)=O,-0.179,-0.177
CC(C)(C)C([Si](C)(C)c1nc[nH]n1)S(N)(=O)=O,CC(C)(C)C([Si](C)(C)c1ncn[nH]1)S(N)(=O)=O,-0.105,-0.118
C=C(O)NC(C)CN=C(C)O,CC(=O)NCC(C)NC(C)=O,-1.730,-1.752
C=C(O)NC(C)CNC(C)=O,CC(=O)NCC(C)NC(C)=O,-1.171,-1.187
C=C(O)NCC(C)N=C(C)O,CC(=O)NCC(C)NC(C)=O,-1.706,-1.730
CC(=O)NC(C)CN=C(C)O,CC(=O)NCC(C)NC(C)=O,-0.509,-0.572
Nc1ccc2[nH]c([N+](=O)[O-])nc2c1,Nc1ccc2nc([N+](=O)[O-])[nH]c2c1,-0.043,-0.041